Bond strengths (computed, isolated molecules, 298.15 K, some bonds left out, from a machine-learned potential, ±0.5 kcal/mol)

**C=CC=[O+][O-]**

bond	radicals formed	bond dissociation enthalpy (kcal/mol)
C-H	C=[C]C=[O+][O-] + hydrogen atom, [H]	84.2
C-H	[CH]=CC=[O+][O-] + hydrogen atom, [H]	107.6
C-H	C=C[C]=[O+][O-] + hydrogen atom, [H]	109.9

**COc1cccc(S(=O)(=O)NCC(F)(F)F)c1**

bond	radicals formed	bond dissociation enthalpy (kcal/mol)
C-O	methyl radical, [CH3] + [O]c1cccc(S(=O)(=O)NCC(F)(F)F)c1	67.7
N-S	COc1cccc([S](=O)=O)c1 + [NH]CC(F)(F)F	73.4
C-S	COc1c[c]ccc1 + O=[S](=O)NCC(F)(F)F	85.4
C-N	COc1cccc(S([NH])(=O)=O)c1 + [CH2]C(F)(F)F	89.2
C-C	[CH2]NS(=O)(=O)c1cccc(OC)c1 + F[C](F)F	93.2
C-H	COc1cccc(S(=O)(=O)N[CH]C(F)(F)F)c1 + hydrogen atom, [H]	95.4
C-H	[CH2]Oc1cccc(S(=O)(=O)NCC(F)(F)F)c1 + hydrogen atom, [H]	98.3
N-H	COc1cccc(S(=O)(=O)[N]CC(F)(F)F)c1 + hydrogen atom, [H]	101.7
C-O	methoxy radical, C[O] + O=S(=O)(NCC(F)(F)F)c1c[c]ccc1	102.8
C-H	COc1c[c]cc(S(=O)(=O)NCC(F)(F)F)c1 + hydrogen atom, [H]	113.2
C-H	COc1[c]ccc(S(=O)(=O)NCC(F)(F)F)c1 + hydrogen atom, [H]	113.5
C-H	COc1[c]c(S(=O)(=O)NCC(F)(F)F)ccc1 + hydrogen atom, [H]	114.1
C-H	COc1cc[c]c(S(=O)(=O)NCC(F)(F)F)c1 + hydrogen atom, [H]	115.6
C-F	COc1cccc(S(=O)(=O)NC[C](F)F)c1 + fluorine atom, [F]	128.0

**CN(C)c1c(OCC=NO)oc(C(F)(F)F)c1C(F)(F)F**

bond	radicals formed	bond dissociation enthalpy (kcal/mol)
C-O	CN(C)c1c([O])oc(C(F)(F)F)c1C(F)(F)F + [CH2]C=NO	24.1
N-O	CN(C)c1c(OCC=[N])oc(C(F)(F)F)c1C(F)(F)F + hydroxyl radical, [OH]	63.0
C-N	methyl radical, [CH3] + C[N]c1c(OCC=NO)oc(C(F)(F)F)c1C(F)(F)F	68.6
O-H	CN(C)c1c(OCC=N[O])oc(C(F)(F)F)c1C(F)(F)F + hydrogen atom, [H]	84.4
C-H	CN(C)c1c(O[CH]C=NO)oc(C(F)(F)F)c1C(F)(F)F + hydrogen atom, [H]	85.2
C-H	[CH2]N(C)c1c(OCC=NO)oc(C(F)(F)F)c1C(F)(F)F + hydrogen atom, [H]	92.8
C-C	[CH2]Oc1oc(C(F)(F)F)c(C(F)(F)F)c1N(C)C + [CH]=NO	95.5
C-N	C[N]C + ON=CCOc1[c]c(C(F)(F)F)c(C(F)(F)F)o1	100.1
C-O	CN(C)c1[c]oc(C(F)(F)F)c1C(F)(F)F + [O]CC=NO	105.5
C-H	CN(C)c1c(OC[C]=NO)oc(C(F)(F)F)c1C(F)(F)F + hydrogen atom, [H]	105.9
C-C	CN(C)c1c(C(F)(F)F)[c]oc1OCC=NO + F[C](F)F	111.8
C-C	CN(C)c1[c]c(C(F)(F)F)oc1OCC=NO + F[C](F)F	112.9
C-F	CN(C)c1c(OCC=NO)oc([C](F)F)c1C(F)(F)F + fluorine atom, [F]	117.0
C-F	CN(C)c1c(OCC=NO)oc(C(F)(F)F)c1[C](F)F + fluorine atom, [F]	119.5

**CC(=O)CCC(C)c1ccccc1**

bond	radicals formed	bond dissociation enthalpy (kcal/mol)
C-C	[CH2]CC(C)=O + C[CH]c1ccccc1	77.6
C-C	CC(=O)CC[CH]c1ccccc1 + methyl radical, [CH3]	78.5
C-C	acetyl radical, C[C]=O + [CH2]CC(C)c1ccccc1	84.9
C-C	methyl radical, [CH3] + CC(CC[C]=O)c1ccccc1	84.9
C-C	[CH2]C(C)=O + [CH2]C(C)c1ccccc1	85.5
C-H	C[C](CCC(C)=O)c1ccccc1 + hydrogen atom, [H]	88.4
C-H	CC(=O)[CH]CC(C)c1ccccc1 + hydrogen atom, [H]	92.3
C-H	[CH2]C(=O)CCC(C)c1ccccc1 + hydrogen atom, [H]	98.5
C-H	CC(=O)C[CH]C(C)c1ccccc1 + hydrogen atom, [H]	99.4
C-H	[CH2]C(CCC(C)=O)c1ccccc1 + hydrogen atom, [H]	101.6
C-C	C[CH]CCC(C)=O + phenyl radical, [c]1ccccc1	102.5
C-H	CC(=O)CCC(C)c1[c]cccc1 + hydrogen atom, [H]	112.0
C-H	CC(=O)CCC(C)c1c[c]ccc1 + hydrogen atom, [H]	112.3
C-H	CC(=O)CCC(C)c1cc[c]cc1 + hydrogen atom, [H]	112.9

**CCc1ccc(C(=O)O)[nH]1**

bond	radicals formed	bond dissociation enthalpy (kcal/mol)
C-C	methyl radical, [CH3] + [CH2]c1ccc(C(=O)O)[nH]1	74.9
C-H	C[CH]c1ccc(C(=O)O)[nH]1 + hydrogen atom, [H]	84.8
N-H	CCC1=CC=C(C(=O)O)[N]1 + hydrogen atom, [H]	95.3
C-H	[CH2]Cc1ccc(C(=O)O)[nH]1 + hydrogen atom, [H]	101.4
C-O	CCc1ccc([C]=O)[nH]1 + hydroxyl radical, [OH]	109.6
C-C	ethyl radical, [CH2]C + O=C(O)c1cc[c][nH]1	110.5
O-H	CCc1ccc(C([O])=O)[nH]1 + hydrogen atom, [H]	110.9
C-C	CCc1cc[c][nH]1 + O=[C]O	118.4
C-H	CCc1[c]cc(C(=O)O)[nH]1 + hydrogen atom, [H]	119.5
C-H	CCc1c[c]c(C(=O)O)[nH]1 + hydrogen atom, [H]	120.1

**NCCC=CC(=O)CC1CC1**

bond	radicals formed	bond dissociation enthalpy (kcal/mol)
C-C	[CH2]N + [CH2]C=CC(=O)CC1CC1	65.5
C-C	NCCC=C[C]=O + [CH2]C1CC1	80.0
C-H	NC[CH]C=CC(=O)CC1CC1 + hydrogen atom, [H]	84.3
C-N	amino radical, [NH2] + [CH2]CC=CC(=O)CC1CC1	86.7
C-H	NCCC=CC(=O)[CH]C1CC1 + hydrogen atom, [H]	88.4
C-H	N[CH]CC=CC(=O)CC1CC1 + hydrogen atom, [H]	92.6
C-C	[CH2]C(=O)C=CCCN + [CH]1CC1	92.9
C-C	[CH]=CCCN + O=[C]CC1CC1	96.4
N-H	[NH]CCC=CC(=O)CC1CC1 + hydrogen atom, [H]	100.6
C-C	[CH2]CN + [CH]=CC(=O)CC1CC1	101.9
C-H	NCCC=CC(=O)C[C]1CC1 + hydrogen atom, [H]	106.2
C-H	NCC[C]=CC(=O)CC1CC1 + hydrogen atom, [H]	107.4
C-H	NCCC=[C]C(=O)CC1CC1 + hydrogen atom, [H]	108.3
C-H	NCCC=CC(=O)CC1[CH]C1 + hydrogen atom, [H]	109.0

**O=C(COC(F)(F)F)OO**

bond	radicals formed	bond dissociation enthalpy (kcal/mol)
O-O	[O]C(=O)COC(F)(F)F + hydroxyl radical, [OH]	45.9
C-O	O=[C]COC(F)(F)F + [O]O	80.2
C-O	[CH2]C(=O)OO + [O]C(F)(F)F	87.8
C-H	O=C([CH]OC(F)(F)F)OO + hydrogen atom, [H]	92.4
O-H	[O]OC(=O)COC(F)(F)F + hydrogen atom, [H]	96.3
C-O	[O]CC(=O)OO + F[C](F)F	103.1
C-F	O=C(CO[C](F)F)OO + fluorine atom, [F]	127.6